## Computed proton affinities (isolated molecules, 298.15 K, ±0.02 eV)

### CC(=O)OCOC(=O)CS(C)(=O)=O

| ion formed | atom | proton affinity (eV) |
| --- | --- | --- |
| CC(=[OH+])OCOC(=O)CS(C)(=O)=O | O | 8.783 |
| CC(=O)OCOC(=O)CS(C)(=O)=[OH+] | O | 8.749 |
| CC(=O)OCOC(=[OH+])CS(C)(=O)=O | O | 8.657 |
| CC(=O)[OH+]COC(=O)CS(C)(=O)=O | O | 8.202 |

### CC(=O)OCOC(=O)CS(C)=O

| ion formed | atom | proton affinity (eV) |
| --- | --- | --- |
| CC(=O)OCOC(=O)CS(C)=[OH+] | O | 9.495 |